**Computed reaction enthalpies from bond strengths (gas phase, 298.15 K, bond dissociation enthalpies in kcal/mol, ±0.5 kcal/mol)**

CC(=O)c1cncc(O)c1 + chlorine, ClCl → acetyl chloride, CC(=O)Cl + Oc1cncc(Cl)c1: ΔH -24.8 kcal/mol
  broken: C-C in CC(=O)c1cncc(O)c1 97.7, Cl-Cl in chlorine, ClCl 57.8
  formed: C-Cl in acetyl chloride, CC(=O)Cl 84.2, C-Cl in Oc1cncc(Cl)c1 96.1